## Isomers, calculated (gas phase, 298.15 K)

### C6H12OSSi (±1.7 kJ/mol)

isomer,ΔH relative to the lowest isomer listed (kJ/mol)
C=C[C@H]([SiH3])S/C=C/OC,2
C=C([SiH3])CO/C=C/SC,0

### C13H13ClN6OSi (±1.3 kJ/mol)

isomer,ΔH relative to the lowest isomer listed (kJ/mol)
C[Si](C)(C/C=N\c1cc2nnoc2cn1)c1nnccc1Cl,0
C[Si](C)(C/C=N/c1cc2nnoc2cn1)c1nnccc1Cl,0

### C5H12N2S (±0.8 kJ/mol)

isomer,ΔH relative to the lowest isomer listed (kJ/mol)
CS[C@H]1C[N@]1N(C)C,0
CS[C@H]1C[N@@]1N(C)C,14